Calculated bond dissociation enthalpy by substituent (gas phase, 298.15 K, ±0.5 kcal/mol):

| substituent | molecule | product | bond dissociation enthalpy (kcal/mol) |
| --- | --- | --- | --- |
| isopropenyl | C=C(C)C(CB(O)O)C(=O)O | C=C(C)[CH]CB(O)O + O=[C]O | 78.0 |
| cyano | N#CC(CB(O)O)C(=O)O | N#C[CH]CB(O)O + O=[C]O | 79.9 |
| chloro | O=C(O)C(Cl)CB(O)O | O=[C]O + OB(O)C[CH]Cl | 86.0 |
| carboxymethyl | O=C(O)CC(CB(O)O)C(=O)O | O=C(O)C[CH]CB(O)O + O=[C]O | 88.2 |
| chloromethyl | O=C(O)C(CCl)CB(O)O | O=[C]O + OB(O)C[CH]CCl | 88.2 |
| acetoxy | CC(=O)OC(CB(O)O)C(=O)O | CC(=O)O[CH]CB(O)O + O=[C]O | 91.6 |
| allyl | C=CCC(CB(O)O)C(=O)O | C=CC[CH]CB(O)O + O=[C]O | 92.3 |
| H | O=C(O)CCB(O)O | O=[C]O + [CH2]CB(O)O | 92.9 |